Isomers, calculated (isolated molecules, 298.15 K):

**C5H8O5S (±0.02 eV)**

isomer	ΔH relative to the lowest isomer listed (eV)
CSCOC(=O)CC(=O)OO	2.522
CS(=O)(=O)/C(O)=C/C(=O)CO	1.331
CS(=O)(=O)[C@H](O)C(=O)CC=O	1.239
CS(=O)(=O)COC(=O)CC=O	1.001
CC(=O)OCC(=O)S(C)(=O)=O	0.898
C[S@](=O)CC(=O)[C@H](O)C(=O)O	0.747
CS(=O)(=O)[C@H](O)/C=C/C(=O)O	0.737
CC(=O)O[C@H](O)C(=O)OCS	0.000

**C18H24F2O2 (±0.014 eV)**

isomer	ΔH relative to the lowest isomer listed (eV)
C#CC(=C)[C@]1(CO)CC[C@H]2CCC[C@@H]3C[C@H](C(F)F)OC[C@@]231	0.546
C#CC(=C)[C@]1(CO)CC[C@H]2CCC[C@H]3C[C@H](C(F)F)OC[C@]231	0.281
C#CC(=C)[C@]1(CO)CC[C@H]2CCC[C@H]3C[C@@H](C(F)F)OC[C@]231	0.188
C#CC(=C)[C@]1(CO)CC[C@H]2CCC[C@H]3C[C@@H](C(F)F)OC[C@@]231	0.000

**C13H17N7O4 (±0.015 eV)**

isomer	ΔH relative to the lowest isomer listed (eV)
CC(C)(CCO)c1n[nH]c(C(=O)O/N=C/c2[nH]ncc2C(N)=O)n1	0.078
CC(C)(CCO)c1n[nH]c(C(=O)O/N=C\c2[nH]ncc2C(N)=O)n1	0.000

**C6H7F2NO (±0.02 eV)**

isomer	ΔH relative to the lowest isomer listed (eV)
N#CC/C=C/OCC(F)F	1.078
N#CCCO/C=C/C(F)F	0.985
CC(=O)/N=C/C=C/C(F)F	0.613
CC(=O)[C@H](C#N)CC(F)F	0.000

**C7H11NO3 (±0.009 eV)**

isomer	ΔH relative to the lowest isomer listed (eV)
CC(=O)[C@H]1CCC[C@H]1[N+](=O)[O-]	0.063
CC(=O)[C@H]1CCC[C@@H]1[N+](=O)[O-]	0.000

**C8H17NSi (±0.02 eV)**

isomer	ΔH relative to the lowest isomer listed (eV)
C=C[C@H](N/C=C/[SiH3])C(C)C	1.015
C[Si](C)(C)CC=C=CCN	0.291
C=CN[C@H](C=C)[Si](C)(C)C	0.014
C=CC/C(=N\C)[Si](C)(C)C	0.000

**C6H10FNO2 (±0.009 eV)**

isomer	ΔH relative to the lowest isomer listed (eV)
O=[N+]([O-])[C@@H]1CC[C@@H](F)CC1	0.009
O=[N+]([O-])[C@@H]1CC[C@H](F)CC1	0.000

**C14H19NO (±0.011 eV)**

isomer	ΔH relative to the lowest isomer listed (eV)
Nc1ccc([C@H]2CCC=C[C@H]2CCO)cc1	0.067
Nc1ccc([C@H]2CCC=C[C@@H]2CCO)cc1	0.000